Calculated geometry (isolated molecules, Å, at the energy minimum):

26
C9H14O2S
H -1.5686 -0.0168 -1.3958
H 0.7597 0.6552 -1.1771
H 2.2253 2.8709 -1.5628
C -0.3424 -4.2620 0.4438
S 2.0736 2.2361 0.7605
O -0.6063 -2.9419 0.9312
C 1.5382 3.1356 -0.7618
H -2.0473 1.0671 -0.0791
H -0.3321 -4.8993 1.3199
H -1.6197 -0.7240 1.3579
H -0.0862 2.7876 -2.1629
C -0.8582 -0.6342 0.5852
H 0.6179 -4.2916 -0.0646
H -0.6189 3.2920 -0.5546
H -0.1920 1.8514 1.4281
C 0.0379 1.2516 -0.6069
C -1.2415 0.4410 -0.4656
H -1.1203 -4.5721 -0.2487
H 0.5071 -0.3371 2.3061
C 0.1072 2.6815 -1.0959
C 0.5333 1.2953 0.8264
H 1.3369 -0.6935 0.7887
C -0.6658 -1.9975 -0.0230
H 1.6052 4.2058 -0.5852
C 0.4917 -0.1654 1.2333
O -0.5347 -2.2357 -1.1971

Structure: COC(=O)[C@@H]1C[C@H]2CCS[C@@H]2C1

17
C4H10NPSi
H 1.1911 0.6061 2.1801
H -1.3347 -0.1868 -1.7474
H 1.3444 -2.3604 1.4427
C 1.0259 -2.2527 0.4071
C -0.6558 2.1852 0.9515
H -0.1267 3.1015 1.2138
C -0.5923 -0.9469 -1.5117
Si 0.5745 0.7446 0.8437
H -0.9225 -1.8926 -1.9409
H 0.7494 -3.2393 0.0366
P -0.4658 -1.1593 0.3200
H 1.6190 1.1078 -0.1408
H -1.3826 1.9801 1.7375
H 1.8597 -1.8799 -0.1884
N -1.8861 2.4802 -1.3310
H 0.3583 -0.6666 -1.9655
C -1.3559 2.3788 -0.3073

Structure: CP(C)[SiH2]CC#N